Bonds broken and formed (computed, isolated molecules, 298.15 K, bond dissociation enthalpies in kJ/mol, ±2 kJ/mol)

CC(=O)NC(C)C + OO → CC(=O)NC(C)O + CO: ΔH -223.9 kJ/mol
  broken: C-C in CC(=O)NC(C)C 350.9, O-O in OO 209.5
  formed: C-O in CC(=O)NC(C)O 400.2, C-O in CO 384.1

CC(=O)NC(C)CCO + O → OCCO + CCNC(C)=O: ΔH 76.1 kJ/mol
  broken: C-C in CC(=O)NC(C)CCO 369.2, O-H in O 496.4
  formed: C-O in OCCO 400.5, C-H in CCNC(C)=O 389.0

CC(=O)NCC(C)Cl + S → CC(Cl)CNC(=O)CS + [H][H]: ΔH 58.8 kJ/mol
  broken: C-H in CC(=O)NCC(C)Cl 412.0, S-H in S 380.5
  formed: C-S in CC(Cl)CNC(=O)CS 298.3, H-H in [H][H] 435.4

CC(=O)NCC(C)O + O → CC(=O)NCC(C)OO + [H][H]: ΔH 302.6 kJ/mol
  broken: O-H in CC(=O)NCC(C)O 445.8, O-H in O 496.4
  formed: O-O in CC(=O)NCC(C)OO 204.2, H-H in [H][H] 435.4

CC(=O)OCC(C)O + OO → CO + CC(O)COC(=O)O: ΔH -248.2 kJ/mol
  broken: C-C in CC(=O)OCC(C)O 395.0, O-O in OO 209.5
  formed: C-O in CO 384.1, C-O in CC(O)COC(=O)O 468.6

CC(=O)OCC(C)S + F → CF + CC(=O)OCCS: ΔH 67.6 kJ/mol
  broken: C-C in CC(=O)OCC(C)S 347.5, F-H in F 570.3
  formed: C-F in CF 461.5, C-H in CC(=O)OCCS 388.7